# Electron affinities of radicals (computed, isolated molecules, 298.15 K, ±0.4 kcal/mol)

radical	anion	electron affinity (kcal/mol)
[O]CN1CCCC1	[O-]CN1CCCC1	47.5